## Computed bond strengths (isolated molecules, 298.15 K, machine-learned potential, ±3 kJ/mol)

### OC(O)(CF)C1CC1

bond: radicals formed; bond dissociation enthalpy (kJ/mol)
C-F: [CH2]C(O)(O)C1CC1 + [F]; 474.3
C-H: OC(O)(CF)C1[CH]C1 + [H]; 456.9
O-H: [O]C(O)(CF)C1CC1 + [H]; 455.8
C-H: OC(O)(CF)[C]1CC1 + [H]; 455.4
C-H: OC(O)([CH]F)C1CC1 + [H]; 428.4
C-C: O[C](O)CF + [CH]1CC1; 410.8
C-O: [OH] + O[C](CF)C1CC1; 410.4
C-C: O[C](O)C1CC1 + [CH2]F; 379.3

### CCOC1CCC(NC(=O)c2ccccc2)c2ccccc2S1

C-H: CCOC1CCC(NC(=O)c2ccccc2)c2c[c]ccc2S1 + [H]; 472.9
C-H: CCOC1CCC(NC(=O)c2ccccc2)c2ccc[c]c2S1 + [H]; 472.9
C-H: CCOC1CCC(NC(=O)c2ccccc2)c2[c]cccc2S1 + [H]; 472.4
C-H: CCOC1CCC(NC(=O)c2ccccc2)c2cc[c]cc2S1 + [H]; 472.1
C-H: CCOC1CCC(NC(=O)c2cc[c]cc2)c2ccccc2S1 + [H]; 471.5
C-H: CCOC1CCC(NC(=O)c2c[c]ccc2)c2ccccc2S1 + [H]; 471.0
C-H: CCOC1CCC(NC(=O)c2[c]cccc2)c2ccccc2S1 + [H]; 469.7
N-H: CCOC1CCC([N]C(=O)c2ccccc2)c2ccccc2S1 + [H]; 447.6
C-H: [CH2]COC1CCC(NC(=O)c2ccccc2)c2ccccc2S1 + [H]; 433.2
C-C: CCOC1CCC(N[C]=O)c2ccccc2S1 + [c]1ccccc1; 430.0
C-N: CCOC1CCC([NH])c2ccccc2S1 + O=[C]c1ccccc1; 414.6
C-H: CCOC1[CH]CC(NC(=O)c2ccccc2)c2ccccc2S1 + [H]; 409.1
C-H: CCOC1C[CH]C(NC(=O)c2ccccc2)c2ccccc2S1 + [H]; 407.4
C-H: C[CH]OC1CCC(NC(=O)c2ccccc2)c2ccccc2S1 + [H]; 401.4
C-H: CCO[C]1CCC(NC(=O)c2ccccc2)c2ccccc2S1 + [H]; 381.2
C-C: [CH3] + [CH2]OC1CCC(NC(=O)c2ccccc2)c2ccccc2S1; 380.7
C-H: CCOC1CC[C](NC(=O)c2ccccc2)c2ccccc2S1 + [H]; 364.9
C-O: [CH2]C + [O]C1CCC(NC(=O)c2ccccc2)c2ccccc2S1; 359.0
C-N: CCOC1CC[CH]c2ccccc2S1 + [NH]C(=O)c1ccccc1; 355.6
C-O: CC[O] + O=C(NC1CC[CH]Sc2ccccc21)c1ccccc1; 341.6